Computed electron affinities of radicals (isolated molecules, 298.15 K, ±0.5 kcal/mol)

radical	anion	electron affinity (kcal/mol)
NC[CH]C(=O)NCC=O	NC[CH-]C(=O)NCC=O	43.2
NCCC(=O)[N]CC=O	NCCC(=O)[N-]CC=O	72.0
NCCC(=O)N[CH]C=O	NCCC(=O)N[CH-]C=O	42.6
NC[CH]C(=O)NCCO	NC[CH-]C(=O)NCCO	46.6
NCCC(=O)[N]CCO	NCCC(=O)[N-]CCO	73.6
NCCC(=O)NCC[O]	NCCC(=O)NCC[O-]	57.9
NC[CH]C(=O)NCF	NC[CH-]C(=O)NCF	41.3
NCCC(=O)[N]CF	NCCC(=O)[N-]CF	73.6
NC[CH]C(=O)NCO	NC[CH-]C(=O)NCO	43.8
NCCC(=O)[N]CO	NCCC(=O)[N-]CO	72.2
NCCC(=O)NC[O]	NCCC(=O)NC[O-]	58.9
NC[CH]C(=O)NCS	NC[CH-]C(=O)NCS	42.2
NCCC(=O)[N]CS	NCCC(=O)[N-]CS	73.0
NCCC(=O)NC[S]	NCCC(=O)NC[S-]	58.2
NC[CH]C(=O)NC[N+](=O)[O-]	NC[CH-]C(=O)NC[N+](=O)[O-]	48.9
NCCC(=O)[N]C[N+](=O)[O-]	NCCC(=O)[N-]C[N+](=O)[O-]	82.7
NCC[N]C(=O)CBr	NCC[N-]C(=O)CBr	73.2
NCCNC(=O)[CH]Br	NCCNC(=O)[CH-]Br	42.9
NCC[N]C(=O)CC(=O)O	NCC[N-]C(=O)CC(=O)O	88.0
NCCNC(=O)[CH]C(=O)O	NCCNC(=O)[CH-]C(=O)O	68.3
NCCNC(=O)CC([O])=O	NCCNC(=O)CC(=O)[O-]	96.5